**Conformers of C[C@@H](c1ccn(B(O)O)c1)[C@@H]1CC[C@](S)(C(=O)Nc2cnn[nH]2)C1, computed (isolated molecules, atoms numbered as in the SMILES, hydrogens last, machine-learned potential, ±0.004 eV)**

conformer: shape | energy above the lowest (eV)
1: C1-C2-C3-C4 37°; C5-N6-B7-O8 177°; N6-B7-O8-H31 -179°; N6-B7-O9-H32 175°; C1-C2-C11-C12 -68°; hydrogen bond N23-H···O17 2.04 Å | 0.000
2: C1-C2-C3-C4 -147°; C5-N6-B7-O8 0°; N6-B7-O8-H31 180°; N6-B7-O9-H32 180°; C1-C2-C11-C12 -68°; hydrogen bond N23-H···O17 2.08 Å | 0.075
3: C1-C2-C3-C4 -75°; C5-N6-B7-O8 0°; N6-B7-O8-H31 -1°; N6-B7-O9-H32 180°; C1-C2-C11-C12 175°; hydrogen bond N23-H···O17 2.09 Å | 0.156
4: C1-C2-C3-C4 61°; C5-N6-B7-O8 2°; N6-B7-O8-H31 -179°; N6-B7-O9-H32 2°; C1-C2-C11-C12 178° | 0.200